## Isomers (computed, gas phase, 298.15 K, from a machine-learned potential, ±0.2 kcal/mol)

### C7H8O3

| isomer | ΔH relative to the lowest isomer listed (kcal/mol) |
| --- | --- |
| C=C/C=C(\CO)C(=O)C=O | 0.0 |
| C=C/C=C(/CO)C(=O)C=O | 2.0 |

### C14H22NPS3

| isomer | ΔH relative to the lowest isomer listed (kcal/mol) |
| --- | --- |
| CP(C)c1ccc(S[C@@H]2CC[C@@H]3CCCS[C@@H]3N2)s1 | 0.0 |
| CP(C)c1ccc(S[C@@H]2CC[C@H]3CCCS[C@@H]3N2)s1 | 2.4 |
| CP(C)c1ccc(S[C@@H]2CC[C@H]3CCCS[C@H]3N2)s1 | 4.1 |
| CP(C)c1ccc(S[C@@H]2CC[C@@H]3CCCS[C@H]3N2)s1 | 5.7 |

### C6H10F3NO3S

| isomer | ΔH relative to the lowest isomer listed (kcal/mol) |
| --- | --- |
| CCO[C@@H]1[C@@H](C(F)(F)F)[C@@H]1S(N)(=O)=O | 0.0 |
| CCO[C@@H]1[C@H](C(F)(F)F)[C@H]1S(N)(=O)=O | 0.2 |
| CCO[C@@H]1[C@@H](C(F)(F)F)[C@H]1S(N)(=O)=O | 2.4 |
| CCO[C@@H]1[C@H](C(F)(F)F)[C@@H]1S(N)(=O)=O | 7.9 |